Geometry and vibrations, computed (gas phase, Å, at the energy minimum)

CC(C)(C)[C@@H](Oc1ccc[nH]1)[C@@H](O)Cc1ncc(C(=O)O)[nH]1, C15H21N3O4

Vibrational wavenumbers, cm⁻¹: 17, 33, 60, 63, 68, 89, 96, 118, 126, 139, 175, 187, 198, 232, 246, 252, 275, 285, 304, 310, 313, 352, 377, 385, 399, 409, 424, 462, 514, 530, 545, 556, 586, 617, 631, 646, 655, 680, 698, 719, 725, 755, 776, 787, 809, 814, 866, 882, 890, 905, 943, 947, 955, 959, 965, 978, 1008, 1028, 1040, 1042, 1051, 1063, 1096, 1123, 1128, 1141, 1158, 1178, 1195, 1219, 1230, 1248, 1260, 1280, 1291, 1294, 1306, 1319, 1353, 1376, 1382, 1400, 1405, 1409, 1418, 1438, 1451, 1453, 1475, 1483, 1489, 1490, 1494, 1502, 1512, 1514, 1520, 1526, 1549, 1611, 1632, 1791, 3023, 3031, 3034, 3038, 3050, 3072, 3090, 3101, 3107, 3116, 3140, 3142, 3144, 3248, 3263, 3272, 3276, 3413, 3635, 3780, 3859
Zero-point energy: 224.3 kcal/mol
Entropy at 298.15 K (vibrations below 60 cm^-1 counted as 60): 632.4 J/(mol K)
Rotational constants (GHz): 0.401, 0.193, 0.154

43
CC(C)(C)[C@@H](Oc1ccc[nH]1)[C@@H](O)Cc1ncc(C(=O)O)[nH]1
C 1.1066 2.0387 0.0626
H 3.4058 -4.3758 -0.3894
H -2.9031 0.4720 0.4583
N 2.2854 -1.3180 -0.1652
H -3.0335 -0.0987 -2.1413
H -1.1041 -3.1334 -1.1165
H 0.6914 4.3592 4.8494
C -1.8592 -1.1545 -0.6070
C -0.5148 -0.4103 -0.7568
H -3.5460 -1.7438 -1.8154
H -2.0941 -0.6898 1.4963
H -0.7539 0.7636 -2.5166
H 1.5661 1.0673 -1.7445
C -1.5775 -2.6229 -0.2819
C 3.2047 -2.2789 0.1821
H -0.9226 -2.7191 0.5848
H -0.0712 -0.3051 0.2385
C 2.0263 2.0756 2.0063
H -2.5184 -3.1263 -0.0562
N 2.0951 1.5012 0.7670
N 0.4159 2.9289 0.8005
H 2.7152 1.8279 2.7936
C 0.9837 2.9666 2.0501
C 1.3727 -1.8767 -1.0161
O -0.5305 4.5380 2.9298
C -2.6699 -1.1008 -1.9016
C 0.4380 3.8324 3.0829
C -2.6572 -0.5808 0.5680
O -1.5375 1.8579 -0.9405
H 2.3158 -0.3507 0.1477
H -2.0729 -1.4526 -2.7431
H -2.4067 1.5622 -1.2141
C 0.7692 1.6892 -1.3451
O 1.1299 3.7593 4.2334
H 4.0061 -2.0495 0.8605
C 1.7016 -3.1903 -1.2306
H 0.7092 2.5962 -1.9470
H -3.5882 -1.1382 0.6776
C -0.5642 0.9568 -1.4580
C 2.8755 -3.4427 -0.4637
H 1.1639 -3.8769 -1.8598
H -0.4352 3.3920 0.5257
O 0.3825 -1.1492 -1.6048

CC(C)(C)[C@@H](Oc1ccc[nH]1)[C@H](O)Cc1ncc(C(=O)O)[nH]1, C15H21N3O4

Vibrational wavenumbers, cm⁻¹: 15, 16, 37, 42, 52, 68, 81, 99, 128, 141, 168, 180, 206, 216, 246, 261, 267, 289, 301, 310, 316, 327, 337, 389, 400, 432, 449, 476, 516, 527, 554, 562, 613, 623, 644, 645, 656, 665, 691, 702, 715, 737, 740, 784, 811, 820, 857, 879, 886, 892, 913, 949, 957, 965, 979, 999, 1005, 1036, 1043, 1048, 1057, 1082, 1092, 1106, 1139, 1142, 1152, 1181, 1208, 1234, 1250, 1267, 1270, 1279, 1296, 1301, 1309, 1327, 1360, 1383, 1390, 1399, 1402, 1406, 1427, 1429, 1448, 1456, 1475, 1484, 1494, 1494, 1498, 1499, 1509, 1517, 1532, 1537, 1550, 1612, 1621, 1788, 2994, 3023, 3026, 3041, 3046, 3050, 3094, 3095, 3100, 3112, 3116, 3120, 3160, 3251, 3266, 3274, 3283, 3644, 3656, 3689, 3778
Zero-point energy: 224.3 kcal/mol
Entropy at 298.15 K (vibrations below 60 cm^-1 counted as 60): 641.9 J/(mol K)
Rotational constants (GHz): 0.420, 0.144, 0.116

43
CC(C)(C)[C@@H](Oc1ccc[nH]1)[C@H](O)Cc1ncc(C(=O)O)[nH]1
O 0.0694 0.2797 2.0482
H -4.1903 2.2524 2.4867
C -1.0894 0.0515 -0.0631
H -0.7674 0.6624 2.3530
C 1.4197 -0.0053 0.0679
C -3.7779 1.7535 1.6283
N 0.7711 -3.3186 -1.1799
H 1.4691 0.3827 -0.9531
H 0.1943 1.6617 0.5222
H -1.1652 -1.0236 0.1120
C 2.9797 -0.4082 2.0484
H 4.8413 0.2247 0.2217
H 2.2132 -0.1873 2.7845
C 1.0575 -1.9879 -1.1883
H 1.1890 -0.5305 -2.8297
H 3.7640 2.1516 1.3903
H -0.9837 0.1980 -1.1397
H 3.9536 -0.1306 2.4551
C -2.3316 0.7251 0.4115
C 0.6686 -2.6639 -3.2922
C 1.0031 -1.5308 -2.4837
H 2.5701 2.4462 0.1287
C 0.1455 0.5758 0.6728
H 2.0473 2.1376 1.7953
O -6.5003 2.4368 0.7423
H 3.7929 0.6133 -1.1450
N -2.5016 1.2643 1.6113
H 3.8394 -1.0346 -0.5058
C 2.7749 1.8662 1.0316
N -3.4483 0.8523 -0.3348
C 3.8712 0.0200 -0.2318
H 2.9838 -1.4808 1.8628
O -6.0444 1.4775 -1.2412
C -5.7032 1.7896 -0.1243
H 0.5469 -2.6671 -4.3610
H 0.7580 -3.8775 -0.3480
H -7.3390 2.5748 0.2849
C 2.7492 0.3651 0.7499
H -3.6007 0.5329 -1.2765
C 0.5347 -3.7472 -2.4703
C -4.3893 1.5065 0.4261
H 0.2974 -4.7738 -2.6790
O 1.3276 -1.4345 0.0120